# Vibrations (computed, isolated molecules, harmonic)

## OCCC(=S)Cl, C3H5ClOS

Vibrational wavenumbers, cm⁻¹: 46, 97, 204, 272, 325, 372, 407, 551, 606, 859, 904, 974, 1066, 1106, 1186, 1245, 1262, 1366, 1386, 1423, 1473, 1518, 3031, 3050, 3106, 3127, 3834
Zero-point energy: 49.7 kcal/mol
Entropy at 298.15 K (vibrations below 60 cm^-1 counted as 60): 357.2 J/(mol K)
Rotational constants (GHz): 2.656, 1.819, 1.286

## OCCCC(O)=S, C4H8O2S

Vibrational wavenumbers, cm⁻¹: 44, 100, 178, 187, 315, 382, 443, 464, 495, 635, 680, 749, 800, 872, 970, 1023, 1084, 1103, 1129, 1172, 1196, 1289, 1339, 1344, 1385, 1413, 1422, 1435, 1482, 1501, 1514, 3025, 3050, 3071, 3098, 3107, 3146, 3728, 3775
Zero-point energy: 77.4 kcal/mol
Entropy at 298.15 K (vibrations below 60 cm^-1 counted as 60): 367.2 J/(mol K)
Rotational constants (GHz): 2.963, 1.657, 1.232

## S=C(CBr)c1ccccc1, C8H7BrS

Vibrational wavenumbers, cm⁻¹: 21, 72, 94, 169, 222, 329, 405, 405, 420, 492, 570, 624, 675, 695, 720, 785, 854, 870, 948, 996, 1003, 1014, 1019, 1053, 1106, 1135, 1176, 1201, 1209, 1244, 1310, 1342, 1361, 1479, 1487, 1529, 1624, 1642, 3105, 3186, 3194, 3195, 3204, 3211, 3217
Zero-point energy: 79.5 kcal/mol
Entropy at 298.15 K (vibrations below 60 cm^-1 counted as 60): 410.5 J/(mol K)
Rotational constants (GHz): 1.148, 0.555, 0.401

## S=C(CC1CC1)C1CC1, C8H12S

Vibrational wavenumbers, cm⁻¹: 38, 59, 72, 147, 220, 269, 307, 349, 387, 517, 623, 705, 779, 796, 810, 828, 842, 889, 894, 930, 959, 986, 1027, 1053, 1067, 1078, 1092, 1106, 1125, 1138, 1174, 1202, 1215, 1220, 1228, 1250, 1299, 1351, 1409, 1415, 1457, 1474, 1483, 1496, 1518, 3025, 3105, 3144, 3145, 3146, 3148, 3164, 3171, 3230, 3240, 3243, 3252
Zero-point energy: 113.4 kcal/mol
Entropy at 298.15 K (vibrations below 60 cm^-1 counted as 60): 406.7 J/(mol K)
Rotational constants (GHz): 2.314, 0.868, 0.741

## S=C(C[C@H]1CO1)c1ccncc1, C9H9NOS

Vibrational wavenumbers, cm⁻¹: 42, 60, 90, 116, 171, 208, 288, 326, 376, 386, 415, 474, 555, 648, 676, 739, 754, 788, 843, 865, 896, 916, 949, 992, 1006, 1011, 1019, 1092, 1100, 1114, 1122, 1162, 1173, 1208, 1227, 1245, 1257, 1284, 1310, 1332, 1366, 1439, 1442, 1474, 1527, 1533, 1595, 1634, 3058, 3114, 3116, 3145, 3177, 3180, 3208, 3210, 3213
Zero-point energy: 102.5 kcal/mol
Entropy at 298.15 K (vibrations below 60 cm^-1 counted as 60): 431.8 J/(mol K)
Rotational constants (GHz): 1.208, 0.607, 0.422

## S=C(CCCl)Cc1ccccc1, C10H11ClS

Vibrational wavenumbers, cm⁻¹: 33, 38, 62, 87, 92, 160, 219, 244, 302, 387, 411, 422, 496, 511, 614, 629, 712, 732, 770, 778, 810, 847, 862, 929, 937, 991, 1006, 1010, 1019, 1046, 1050, 1091, 1126, 1131, 1174, 1200, 1218, 1226, 1267, 1276, 1311, 1332, 1346, 1359, 1365, 1479, 1484, 1489, 1497, 1531, 1632, 1650, 3041, 3059, 3094, 3116, 3120, 3164, 3172, 3174, 3190, 3199, 3210
Zero-point energy: 115.7 kcal/mol
Entropy at 298.15 K (vibrations below 60 cm^-1 counted as 60): 460.0 J/(mol K)
Rotational constants (GHz): 0.757, 0.555, 0.380